**Calculated tautomeric equilibria (gas phase, 298.15 K, machine-learned potential, ±2 kJ/mol)**

tautomer A: tautomer B; ΔH (A to B) (kJ/mol); ΔG (A to B) (kJ/mol); B at equilibrium (%)
CC(C)N1CCC(C2CC2)C=C1O: CC(C)N1CCC(C2CC2)CC1=O; -101.0; -101.6; >99
CC(C)N1CCC(Cc2ccccc2)C=C1O: CC(C)N1CCC(Cc2ccccc2)CC1=O; -100.7; -101.7; >99
CC(C)N1CCC(F)C=C1O: CC(C)N1CCC(F)CC1=O; -87.3; -87.6; >99
CC(C)N1CCC(N(C)C)C=C1O: CC(C)N1CCC(N(C)C)CC1=O; -99.9; -99.1; >99
CC(C)N1CCC(N)C=C1O: CC(C)N1CCC(N)CC1=O; -99.7; -98.7; >99
CC(C)N1CCC(S(C)(=O)=O)C=C1O: CC(C)N1CCC(S(C)(=O)=O)CC1=O; -89.2; -90.3; >99
CC(C)N1CCC(S)C=C1O: CC(C)N1CCC(S)CC1=O; -91.7; -93.0; >99
CC(C)N1CCC(=[N+]([O-])O)C=C1O: CC(C)N1CCC([N+](=O)[O-])CC1=O; -109.3; -108.1; >99
CC(C)N1CCC(=[N+]([O-])O)CC1=O: CC(C)N1CCC([N+](=O)[O-])CC1=O; -44.7; -42.6; >99
CC(C)N1CCC([N+](=O)[O-])C=C1O: CC(C)N1CCC([N+](=O)[O-])CC1=O; -91.6; -91.7; >99
CC(C)N1CCC(c2ccccc2)C=C1O: CC(C)N1CCC(c2ccccc2)CC1=O; -97.9; -98.5; >99
CC(C)N1CCCC=C1O: CC(C)N1CCCCC1=O; -100.3; -100.4; >99
CC1C=C(O)N(Br)CC1: CC1CCN(Br)C(=O)C1; -84.4; -84.9; >99
CC1C=C(O)N(C#N)CC1: CC1CCN(C#N)C(=O)C1; -81.2; -80.2; >99